Conformers, computed (gas phase, atoms numbered as in the SMILES, hydrogens last, from a machine-learned potential, ±0.4 kJ/mol)

CC(=O)C/C(O)=C/Cc1ccccc1

conformer  shape                                                                                                                      ΔE (kJ/mol)
1          C1-C2-C4-C5 129°; C2-C4-C5-O6 55°; C4-C5-O6-H20 -25°; C5-C7-C8-C9 102°; C7-C8-C9-C10 114°; hydrogen bond O6-H···O3 1.90 Å  0.00
2          C1-C2-C4-C5 146°; C2-C4-C5-O6 52°; C4-C5-O6-H20 -31°; C5-C7-C8-C9 101°; C7-C8-C9-C10 111°; hydrogen bond O6-H···O3 1.87 Å  0.04
3          C1-C2-C4-C5 123°; C2-C4-C5-O6 56°; C4-C5-O6-H20 -21°; C5-C7-C8-C9 -109°; C7-C8-C9-C10 67°; hydrogen bond O6-H···O3 1.92 Å  0.17
4          C1-C2-C4-C5 136°; C2-C4-C5-O6 54°; C4-C5-O6-H20 -26°; C5-C7-C8-C9 -112°; C7-C8-C9-C10 61°; hydrogen bond O6-H···O3 1.89 Å  0.32

CC(=O)C/C(O)=C\Cc1ccccc1

conformer  shape                                                                                                                       ΔE (kJ/mol)
1          C1-C2-C4-C5 -126°; C2-C4-C5-O6 -60°; C4-C5-O6-H20 27°; C5-C7-C8-C9 -66°; C7-C8-C9-C10 140°; hydrogen bond O6-H···O3 1.94 Å  0.00
2          C1-C2-C4-C5 -133°; C2-C4-C5-O6 -57°; C4-C5-O6-H20 29°; C5-C7-C8-C9 104°; C7-C8-C9-C10 147°; hydrogen bond O6-H···O3 1.91 Å  7.84
3          C1-C2-C4-C5 -69°; C2-C4-C5-O6 93°; C4-C5-O6-H20 -176°; C5-C7-C8-C9 120°; C7-C8-C9-C10 91°                                   8.61
4          C1-C2-C4-C5 -61°; C2-C4-C5-O6 93°; C4-C5-O6-H20 -177°; C5-C7-C8-C9 118°; C7-C8-C9-C10 87°                                   8.65

CC(=O)C/C(O)=C\N(C)C

conformer  shape                                                                                                    ΔE (kJ/mol)
1          C1-C2-C4-C5 -152°; C2-C4-C5-O6 -51°; C4-C5-O6-H16 34°; C5-C7-N8-C9 111°; hydrogen bond O6-H···O3 1.88 Å  0.00
2          C1-C2-C4-C5 134°; C2-C4-C5-O6 55°; C4-C5-O6-H16 -27°; C5-C7-N8-C9 -114°; hydrogen bond O6-H···O3 1.90 Å  0.18
3          C1-C2-C4-C5 68°; C2-C4-C5-O6 -164°; C4-C5-O6-H16 11°; C5-C7-N8-C9 93°                                    15.43
4          C1-C2-C4-C5 133°; C2-C4-C5-O6 64°; C4-C5-O6-H16 -41°; C5-C7-N8-C9 0°; hydrogen bond O6-H···O3 1.95 Å     19.56